## Calculated bond strengths (isolated molecules, 298.15 K, ±0.02 eV)

### C=CCl (vinyl chloride)

bond: radicals formed | bond dissociation enthalpy (eV)
C-Cl: [CH]=C (vinyl radical) + [Cl] (chlorine atom) | 4.104
C-H: C=[C]Cl + [H] (hydrogen atom) | 4.709
C-H: [CH]=CCl + [H] (hydrogen atom) | 4.865

### CN(C)C1CCN(Cc2ccccc2)C1

C-N: CN(C)C1CC[N]C1 + [CH2]c1ccccc1 (benzyl radical) | 2.897
C-N: C[N]C + [CH]1CCN(Cc2ccccc2)C1 | 3.375
C-N: [CH3] (methyl radical) + C[N]C1CCN(Cc2ccccc2)C1 | 3.391
C-H: CN(C)C1CCN([CH]c2ccccc2)C1 + [H] (hydrogen atom) | 3.596
C-H: CN(C)C1C[CH]N(Cc2ccccc2)C1 + [H] (hydrogen atom) | 3.941
C-H: CN(C)C1[CH]N(Cc2ccccc2)CC1 + [H] (hydrogen atom) | 3.945
C-H: CN(C)[C]1CCN(Cc2ccccc2)C1 + [H] (hydrogen atom) | 3.967
C-H: [CH2]N(C)C1CCN(Cc2ccccc2)C1 + [H] (hydrogen atom) | 4.039
C-C: [CH2]N1CCC(N(C)C)C1 + [c]1ccccc1 (phenyl radical) | 4.125
C-H: CN(C)C1[CH]CN(Cc2ccccc2)C1 + [H] (hydrogen atom) | 4.296
C-H: CN(C)C1CCN(Cc2c[c]ccc2)C1 + [H] (hydrogen atom) | 4.878
C-H: CN(C)C1CCN(Cc2[c]cccc2)C1 + [H] (hydrogen atom) | 4.884
C-H: CN(C)C1CCN(Cc2cc[c]cc2)C1 + [H] (hydrogen atom) | 4.888

### COC(=O)c1cc(C(C)(C)C)on1

C-C: COC(=O)c1cc([C](C)C)on1 + [CH3] (methyl radical) | 3.264
C-O: [CH3] (methyl radical) + CC(C)(C)c1cc(C([O])=O)no1 | 3.874
C-H: [CH2]OC(=O)c1cc(C(C)(C)C)on1 + [H] (hydrogen atom) | 4.312
C-O: C[O] (methoxy radical) + CC(C)(C)c1cc([C]=O)no1 | 4.363
C-H: [CH2]C(C)(C)c1cc(C(=O)OC)no1 + [H] (hydrogen atom) | 4.469
C-C: CO[C]=O + CC(C)(C)c1c[c]no1 | 4.685
C-C: COC(=O)c1c[c]on1 + C[C](C)C (tert-butyl radical) | 4.784
C-H: COC(=O)c1[c]c(C(C)(C)C)on1 + [H] (hydrogen atom) | 5.310

### CCc1cc(OC)nc(C(F)(F)F)n1

C-C: [CH3] (methyl radical) + [CH2]c1cc(OC)nc(C(F)(F)F)n1 | 3.498
C-O: CCc1cc([O])nc(C(F)(F)F)n1 + [CH3] (methyl radical) | 3.578
C-H: C[CH]c1cc(OC)nc(C(F)(F)F)n1 + [H] (hydrogen atom) | 3.834
C-H: [CH2]Oc1cc(CC)nc(C(F)(F)F)n1 + [H] (hydrogen atom) | 4.316
C-H: [CH2]Cc1cc(OC)nc(C(F)(F)F)n1 + [H] (hydrogen atom) | 4.429
C-C: [CH2]C (ethyl radical) + COc1c[c]nc(C(F)(F)F)n1 | 4.431
C-C: CCc1cc(OC)n[c]n1 + F[C](F)F | 4.503
C-O: CCc1c[c]nc(C(F)(F)F)n1 + C[O] (methoxy radical) | 4.669
C-H: CCc1[c]c(OC)nc(C(F)(F)F)n1 + [H] (hydrogen atom) | 5.037
C-F: CCc1cc(OC)nc([C](F)F)n1 + [F] (fluorine atom) | 5.142

### BCCC

C-C: B[CH2] + [CH2]C (ethyl radical) | 3.446
C-C: BC[CH2] + [CH3] (methyl radical) | 3.827
C-H: B[CH]CC + [H] (hydrogen atom) | 3.855
C-H: BC[CH]C + [H] (hydrogen atom) | 4.239
C-H: BCC[CH2] + [H] (hydrogen atom) | 4.395
C-B: [BH2] + [CH2]CC | 4.445
B-H: [BH]CCC + [H] (hydrogen atom) | 4.537

### COC(=O)c1cccc(-c2ccccc2)c1SC

C-S: COC(=O)c1cccc(-c2ccccc2)c1[S] + [CH3] (methyl radical) | 2.967
C-O: [CH3] (methyl radical) + CSc1c(C([O])=O)cccc1-c1ccccc1 | 3.290
C-S: COC(=O)c1[c]c(-c2ccccc2)ccc1 + C[S] | 3.495
C-H: [CH2]Sc1c(C(=O)OC)cccc1-c1ccccc1 + [H] (hydrogen atom) | 4.114
C-O: C[O] (methoxy radical) + CSc1c([C]=O)cccc1-c1ccccc1 | 4.224
C-H: [CH2]OC(=O)c1cccc(-c2ccccc2)c1SC + [H] (hydrogen atom) | 4.324
C-C: CO[C]=O + CSc1[c]cccc1-c1ccccc1 | 4.482
C-H: COC(=O)c1cccc(-c2[c]cccc2)c1SC + [H] (hydrogen atom) | 4.859
C-H: COC(=O)c1cc[c]c(-c2ccccc2)c1SC + [H] (hydrogen atom) | 4.882
C-H: COC(=O)c1cccc(-c2c[c]ccc2)c1SC + [H] (hydrogen atom) | 4.885
C-H: COC(=O)c1cccc(-c2cc[c]cc2)c1SC + [H] (hydrogen atom) | 4.896
C-C: COC(=O)c1ccc[c]c1SC + [c]1ccccc1 (phenyl radical) | 4.909
C-H: COC(=O)c1c[c]cc(-c2ccccc2)c1SC + [H] (hydrogen atom) | 4.910
C-H: COC(=O)c1[c]ccc(-c2ccccc2)c1SC + [H] (hydrogen atom) | 4.936